Calculated conformers of CC[C@@H](Cl)CC(=O)O (gas phase, atoms numbered as in the SMILES, hydrogens last, from a machine-learned potential, ±0.4 kJ/mol)

conformer: shape | ΔE (kJ/mol)
1: C1-C2-C3-Cl4 66°; C2-C3-C5-C6 72°; C3-C5-C6-O7 14°; C5-C6-O8-H17 -178° | 0.00
2: C1-C2-C3-Cl4 62°; C2-C3-C5-C6 169°; C3-C5-C6-O7 -33°; C5-C6-O8-H17 178° | 1.53
3: C1-C2-C3-Cl4 -66°; C2-C3-C5-C6 66°; C3-C5-C6-O7 19°; C5-C6-O8-H17 -177° | 2.84
4: C1-C2-C3-Cl4 64°; C2-C3-C5-C6 62°; C3-C5-C6-O7 -127°; C5-C6-O8-H17 179° | 3.69
5: C1-C2-C3-Cl4 -66°; C2-C3-C5-C6 166°; C3-C5-C6-O7 -31°; C5-C6-O8-H17 178° | 3.78